Heats of reaction, computed (isolated molecules, 298.15 K, ±3 kJ/mol):

reaction	type	ΔH (kJ/mol)	ΔG (kJ/mol)
C#Cc1cnc(CC)nc1[N+](=O)[O-] + O = C#Cc1cnc(CC)nc1 + O[N+](=O)[O-]	reverse of the nitration of the aromatic ring with nitric acid	99.1	94.6
C#Cc1cnc(C)nc1 + CC = C#Cc1cnc(CC)nc1 + C	reverse of the exchange of groups with methane	-10.7	-5.4
C#Cc1cnc(CCCl)nc1 + Cl = C#Cc1cnc(CC)nc1 + ClCl	reverse of the chlorination of a saturated carbon	118.9	115.2
C=Cc1cnc(CC)nc1 = C#Cc1cnc(CC)nc1 + [H][H]	reverse of the hydrogenation of the C#C bond to C=C	172.0	135.2
C#Cc1cnc(CC)nc1Cl + Cl = C#Cc1cnc(CC)nc1 + ClCl	reverse of the chlorination of the aromatic ring	126.0	123.4
C#Cc1cnc(C(C)Cl)nc1 + Cl = C#Cc1cnc(CC)nc1 + ClCl	reverse of the chlorination of a saturated carbon	119.0	115.5
C#Cc1cnc(CO)nc1[N+](=O)[O-] + O = C#Cc1cnc(CO)nc1 + O[N+](=O)[O-]	reverse of the nitration of the aromatic ring with nitric acid	94.3	90.3
C#Cc1cnc(CO)nc1Cl + Cl = C#Cc1cnc(CO)nc1 + ClCl	reverse of the chlorination of the aromatic ring	124.1	121.8
C#Cc1cnc(C(O)Cl)nc1 + Cl = C#Cc1cnc(CO)nc1 + ClCl	reverse of the chlorination of a saturated carbon	133.3	129.9
C=Cc1cnc(CO)nc1 = C#Cc1cnc(CO)nc1 + [H][H]	reverse of the hydrogenation of the C#C bond to C=C	173.6	136.9
C#Cc1cnc(C=O)nc1 + [H][H] = C#Cc1cnc(CO)nc1	reverse of the loss of hydrogen from the alcohol	-95.2	-58.7
C#Cc1cnc(C)nc1 + CO = C#Cc1cnc(CO)nc1 + C	reverse of the exchange of groups with methane	-24.6	-13.7
C#C + Cc1cnc(CO)nc1 = C#Cc1cnc(CO)nc1 + C	reverse of the exchange of groups with methane	-28.1	-25.2
C#Cc1cnc(N(C)C)nc1[N+](=O)[O-] + O = C#Cc1cnc(N(C)C)nc1 + O[N+](=O)[O-]	reverse of the nitration of the aromatic ring with nitric acid	104.8	100.8
C#Cc1cnc(N(C)CCl)nc1 + Cl = C#Cc1cnc(N(C)C)nc1 + ClCl	reverse of the chlorination of a saturated carbon	132.5	126.0
C#Cc1cnc(N(C)C)nc1Cl + Cl = C#Cc1cnc(N(C)C)nc1 + ClCl	reverse of the chlorination of the aromatic ring	128.7	126.6
C=Cc1cnc(N(C)C)nc1 = C#Cc1cnc(N(C)C)nc1 + [H][H]	reverse of the hydrogenation of the C#C bond to C=C	169.4	132.6
C#C + Cc1cnc(N(C)C)nc1 = C#Cc1cnc(N(C)C)nc1 + C	reverse of the exchange of groups with methane	-36.7	-35.3
C#Cc1cnc(NC(=O)CCl)nc1 + Cl = C#Cc1cnc(NC(C)=O)nc1 + ClCl	reverse of the chlorination of a saturated carbon	98.6	94.6
C#C + CC(=O)Nc1ncc(C)cn1 = C#Cc1cnc(NC(C)=O)nc1 + C	reverse of the exchange of groups with methane	-30.9	-27.7
C#Cc1cnc(NC=O)nc1 + CC = C#Cc1cnc(NC(C)=O)nc1 + C	reverse of the exchange of groups with methane	-29.6	-26.0
C#Cc1cnc(NC(C)=O)nc1[N+](=O)[O-] + O = C#Cc1cnc(NC(C)=O)nc1 + O[N+](=O)[O-]	reverse of the nitration of the aromatic ring with nitric acid	97.1	91.5
C#Cc1cnc(NC(C)=O)nc1Cl + Cl = C#Cc1cnc(NC(C)=O)nc1 + ClCl	reverse of the chlorination of the aromatic ring	125.3	122.3
C=Cc1cnc(NC(C)=O)nc1 = C#Cc1cnc(NC(C)=O)nc1 + [H][H]	reverse of the hydrogenation of the C#C bond to C=C	172.3	135.8
C#Cc1cnc(N)nc1 + CC(=O)O = C#Cc1cnc(NC(C)=O)nc1 + O	reverse of the hydrolysis of the C(=O)-N bond	14.1	20.6